## Calculated enthalpies of homolysis (gas phase, 298.15 K, from a machine-learned potential, ±0.03 eV)

### COc1nc2ccc(NC(C)=O)cc2[nH]1

bond: radicals formed; enthalpy of homolysis (eV)
- C-H: COc1nc2[c]cc(NC(C)=O)cc2[nH]1 + [H]; 4.967
- C-H: COc1nc2ccc(NC(C)=O)[c]c2[nH]1 + [H]; 4.947
- C-H: COc1nc2c[c]c(NC(C)=O)cc2[nH]1 + [H]; 4.913
- C-O: C[O] + CC(=O)Nc1ccc2n[c][nH]c2c1; 4.831
- C-N: COc1nc2cc[c]cc2[nH]1 + CC([NH])=O; 4.782
- C-H: [CH2]Oc1nc2ccc(NC(C)=O)cc2[nH]1 + [H]; 4.316
- C-H: [CH2]C(=O)Nc1ccc2nc(OC)[nH]c2c1 + [H]; 4.234
- N-H: COc1nc2ccc([N]C(C)=O)cc2[nH]1 + [H]; 4.047
- N-H: COC1=Nc2ccc(NC(C)=O)cc2[N]1 + [H]; 3.959
- C-C: COc1nc2ccc(N[C]=O)cc2[nH]1 + [CH3]; 3.804
- C-N: COc1nc2ccc([NH])cc2[nH]1 + C[C]=O; 3.521
- C-O: [CH3] + CC(=O)Nc1ccc2nc([O])[nH]c2c1; 2.457

### COc1nc2ccc(O)cc2[nH]1

- C-H: COc1nc2ccc(O)[c]c2[nH]1 + [H]; 4.977
- C-H: COc1nc2[c]cc(O)cc2[nH]1 + [H]; 4.965
- C-H: COc1nc2c[c]c(O)cc2[nH]1 + [H]; 4.925
- C-O: C[O] + Oc1ccc2n[c][nH]c2c1; 4.828
- C-O: COc1nc2cc[c]cc2[nH]1 + [OH]; 4.803
- C-H: [CH2]Oc1nc2ccc(O)cc2[nH]1 + [H]; 4.319
- N-H: COC1=Nc2ccc(O)cc2[N]1 + [H]; 3.877
- O-H: COc1nc2ccc([O])cc2[nH]1 + [H]; 3.578
- C-O: [CH3] + [O]c1nc2ccc(O)cc2[nH]1; 2.434

### COc1nc2ccc(OC(C)=O)cc2[nH]1

- C-H: COc1nc2c[c]c(OC(C)=O)cc2[nH]1 + [H]; 4.986
- C-H: COc1nc2[c]cc(OC(C)=O)cc2[nH]1 + [H]; 4.976
- C-H: COc1nc2ccc(OC(C)=O)[c]c2[nH]1 + [H]; 4.945
- C-O: C[O] + CC(=O)Oc1ccc2n[c][nH]c2c1; 4.843
- C-O: COc1nc2cc[c]cc2[nH]1 + CC([O])=O; 4.335
- C-H: [CH2]Oc1nc2ccc(OC(C)=O)cc2[nH]1 + [H]; 4.324
- C-H: [CH2]C(=O)Oc1ccc2nc(OC)[nH]c2c1 + [H]; 4.268
- N-H: COC1=Nc2ccc(OC(C)=O)cc2[N]1 + [H]; 4.033
- C-C: COc1nc2ccc(O[C]=O)cc2[nH]1 + [CH3]; 4.026
- C-O: COc1nc2ccc([O])cc2[nH]1 + C[C]=O; 3.112
- C-O: [CH3] + CC(=O)Oc1ccc2nc([O])[nH]c2c1; 2.539

### COc1nc2ccc([N+](=O)[O-])cc2[nH]1

- C-H: COc1nc2ccc([N+](=O)[O-])[c]c2[nH]1 + [H]; 5.043
- C-H: COc1nc2c[c]c([N+](=O)[O-])cc2[nH]1 + [H]; 5.015
- C-H: COc1nc2[c]cc([N+](=O)[O-])cc2[nH]1 + [H]; 4.999
- C-O: C[O] + O=[N+]([O-])c1ccc2n[c][nH]c2c1; 4.903
- C-H: [CH2]Oc1nc2ccc([N+](=O)[O-])cc2[nH]1 + [H]; 4.345
- N-H: COC1=Nc2ccc([N+](=O)[O-])cc2[N]1 + [H]; 4.217
- C-N: COc1nc2cc[c]cc2[nH]1 + O=[N+][O-]; 3.278
- C-O: [CH3] + [O]c1nc2ccc([N+](=O)[O-])cc2[nH]1; 2.736

### COc1nc2ccccc2[nH]1

- C-H: COc1nc2[c]cccc2[nH]1 + [H]; 4.961
- C-H: COc1nc2ccc[c]c2[nH]1 + [H]; 4.922
- C-H: COc1nc2cc[c]cc2[nH]1 + [H]; 4.908
- C-H: COc1nc2c[c]ccc2[nH]1 + [H]; 4.901
- C-O: C[O] + [c]1nc2ccccc2[nH]1; 4.838
- C-H: [CH2]Oc1nc2ccccc2[nH]1 + [H]; 4.323
- N-H: COC1=Nc2ccccc2[N]1 + [H]; 4.083
- C-O: [CH3] + [O]c1nc2ccccc2[nH]1; 2.572

### CS(=O)(=O)c1ccc2nc(Br)[nH]c2c1

- C-H: CS(=O)(=O)c1[c]c2[nH]c(Br)nc2cc1 + [H]; 5.021
- C-H: CS(=O)(=O)c1c[c]c2nc(Br)[nH]c2c1 + [H]; 5.004
- C-H: CS(=O)(=O)c1[c]cc2nc(Br)[nH]c2c1 + [H]; 4.974
- C-H: [CH2]S(=O)(=O)c1ccc2nc(Br)[nH]c2c1 + [H]; 4.518
- N-H: CS(=O)(=O)c1ccc2c(c1)[N]C(Br)=N2 + [H]; 4.380
- C-S: C[S](=O)=O + Brc1nc2cc[c]cc2[nH]1; 3.643
- C-Br: CS(=O)(=O)c1ccc2n[c][nH]c2c1 + [Br]; 3.618
- C-S: [CH3] + O=[S](=O)c1ccc2nc(Br)[nH]c2c1; 3.116